Calculated bond strengths (gas phase, 298.15 K, ±0.5 kcal/mol)

**NCc1cocc1C(=O)O**

{"bond": "C-H", "radicals_formed": "NCc1co[c]c1C(=O)O + hydrogen atom, [H]", "bond_dissociation_enthalpy_kcal_per_mol": 121.1}
{"bond": "C-H", "radicals_formed": "NCc1[c]occ1C(=O)O + hydrogen atom, [H]", "bond_dissociation_enthalpy_kcal_per_mol": 120.1}
{"bond": "C-C", "radicals_formed": "NCc1[c]coc1 + O=[C]O", "bond_dissociation_enthalpy_kcal_per_mol": 116.4}
{"bond": "O-H", "radicals_formed": "NCc1cocc1C([O])=O + hydrogen atom, [H]", "bond_dissociation_enthalpy_kcal_per_mol": 111.7}
{"bond": "C-O", "radicals_formed": "NCc1cocc1[C]=O + hydroxyl radical, [OH]", "bond_dissociation_enthalpy_kcal_per_mol": 110.3}
{"bond": "C-C", "radicals_formed": "[CH2]N + O=C(O)c1[c]coc1", "bond_dissociation_enthalpy_kcal_per_mol": 106.4}
{"bond": "N-H", "radicals_formed": "[NH]Cc1cocc1C(=O)O + hydrogen atom, [H]", "bond_dissociation_enthalpy_kcal_per_mol": 102.0}
{"bond": "C-H", "radicals_formed": "N[CH]c1cocc1C(=O)O + hydrogen atom, [H]", "bond_dissociation_enthalpy_kcal_per_mol": 83.1}
{"bond": "C-N", "radicals_formed": "amino radical, [NH2] + [CH2]c1cocc1C(=O)O", "bond_dissociation_enthalpy_kcal_per_mol": 76.3}

**NCc1cocc1C(F)(F)F**

{"bond": "C-F", "radicals_formed": "NCc1cocc1[C](F)F + fluorine atom, [F]", "bond_dissociation_enthalpy_kcal_per_mol": 121.2}
{"bond": "C-H", "radicals_formed": "NCc1co[c]c1C(F)(F)F + hydrogen atom, [H]", "bond_dissociation_enthalpy_kcal_per_mol": 120.9}
{"bond": "C-H", "radicals_formed": "NCc1[c]occ1C(F)(F)F + hydrogen atom, [H]", "bond_dissociation_enthalpy_kcal_per_mol": 120.6}
{"bond": "C-C", "radicals_formed": "NCc1[c]coc1 + F[C](F)F", "bond_dissociation_enthalpy_kcal_per_mol": 117.6}
{"bond": "C-C", "radicals_formed": "[CH2]N + FC(F)(F)c1[c]coc1", "bond_dissociation_enthalpy_kcal_per_mol": 104.2}
{"bond": "N-H", "radicals_formed": "[NH]Cc1cocc1C(F)(F)F + hydrogen atom, [H]", "bond_dissociation_enthalpy_kcal_per_mol": 101.2}
{"bond": "C-H", "radicals_formed": "N[CH]c1cocc1C(F)(F)F + hydrogen atom, [H]", "bond_dissociation_enthalpy_kcal_per_mol": 83.7}
{"bond": "C-N", "radicals_formed": "amino radical, [NH2] + [CH2]c1cocc1C(F)(F)F", "bond_dissociation_enthalpy_kcal_per_mol": 74.7}

**NCc1cocc1C(N)=O**

{"bond": "C-H", "radicals_formed": "NCc1co[c]c1C(N)=O + hydrogen atom, [H]", "bond_dissociation_enthalpy_kcal_per_mol": 121.3}
{"bond": "C-H", "radicals_formed": "NCc1[c]occ1C(N)=O + hydrogen atom, [H]", "bond_dissociation_enthalpy_kcal_per_mol": 119.8}
{"bond": "N-H", "radicals_formed": "[NH]C(=O)c1cocc1CN + hydrogen atom, [H]", "bond_dissociation_enthalpy_kcal_per_mol": 113.1}
{"bond": "C-C", "radicals_formed": "NCc1[c]coc1 + N[C]=O", "bond_dissociation_enthalpy_kcal_per_mol": 112.2}
{"bond": "C-C", "radicals_formed": "[CH2]N + NC(=O)c1[c]coc1", "bond_dissociation_enthalpy_kcal_per_mol": 106.4}
{"bond": "N-H", "radicals_formed": "[NH]Cc1cocc1C(N)=O + hydrogen atom, [H]", "bond_dissociation_enthalpy_kcal_per_mol": 102.8}
{"bond": "C-N", "radicals_formed": "NCc1cocc1[C]=O + amino radical, [NH2]", "bond_dissociation_enthalpy_kcal_per_mol": 100.9}
{"bond": "C-H", "radicals_formed": "N[CH]c1cocc1C(N)=O + hydrogen atom, [H]", "bond_dissociation_enthalpy_kcal_per_mol": 85.6}
{"bond": "C-N", "radicals_formed": "amino radical, [NH2] + [CH2]c1cocc1C(N)=O", "bond_dissociation_enthalpy_kcal_per_mol": 79.1}

**NCc1cocc1C=O**

{"bond": "C-H", "radicals_formed": "NCc1[c]occ1C=O + hydrogen atom, [H]", "bond_dissociation_enthalpy_kcal_per_mol": 120.5}
{"bond": "C-H", "radicals_formed": "NCc1co[c]c1C=O + hydrogen atom, [H]", "bond_dissociation_enthalpy_kcal_per_mol": 119.3}
{"bond": "C-C", "radicals_formed": "NCc1[c]coc1 + formyl radical, [CH]=O", "bond_dissociation_enthalpy_kcal_per_mol": 107.6}
{"bond": "C-C", "radicals_formed": "[CH2]N + O=Cc1[c]coc1", "bond_dissociation_enthalpy_kcal_per_mol": 105.8}
{"bond": "N-H", "radicals_formed": "[NH]Cc1cocc1C=O + hydrogen atom, [H]", "bond_dissociation_enthalpy_kcal_per_mol": 101.3}
{"bond": "C-H", "radicals_formed": "NCc1cocc1[C]=O + hydrogen atom, [H]", "bond_dissociation_enthalpy_kcal_per_mol": 90.7}
{"bond": "C-H", "radicals_formed": "N[CH]c1cocc1C=O + hydrogen atom, [H]", "bond_dissociation_enthalpy_kcal_per_mol": 81.1}
{"bond": "C-N", "radicals_formed": "amino radical, [NH2] + [CH2]c1cocc1C=O", "bond_dissociation_enthalpy_kcal_per_mol": 75.6}

**NCc1cocc1Cc1ccccc1**

{"bond": "C-H", "radicals_formed": "NCc1co[c]c1Cc1ccccc1 + hydrogen atom, [H]", "bond_dissociation_enthalpy_kcal_per_mol": 119.5}
{"bond": "C-H", "radicals_formed": "NCc1[c]occ1Cc1ccccc1 + hydrogen atom, [H]", "bond_dissociation_enthalpy_kcal_per_mol": 119.4}
{"bond": "C-H", "radicals_formed": "NCc1cocc1Cc1[c]cccc1 + hydrogen atom, [H]", "bond_dissociation_enthalpy_kcal_per_mol": 112.9}
{"bond": "C-H", "radicals_formed": "NCc1cocc1Cc1cc[c]cc1 + hydrogen atom, [H]", "bond_dissociation_enthalpy_kcal_per_mol": 112.8}
{"bond": "C-H", "radicals_formed": "NCc1cocc1Cc1c[c]ccc1 + hydrogen atom, [H]", "bond_dissociation_enthalpy_kcal_per_mol": 112.3}
{"bond": "C-C", "radicals_formed": "[CH2]N + [c]1cocc1Cc1ccccc1", "bond_dissociation_enthalpy_kcal_per_mol": 103.8}
{"bond": "N-H", "radicals_formed": "[NH]Cc1cocc1Cc1ccccc1 + hydrogen atom, [H]", "bond_dissociation_enthalpy_kcal_per_mol": 100.8}
{"bond": "C-C", "radicals_formed": "NCc1[c]coc1 + benzyl radical, [CH2]c1ccccc1", "bond_dissociation_enthalpy_kcal_per_mol": 99.4}
{"bond": "C-C", "radicals_formed": "[CH2]c1cocc1CN + phenyl radical, [c]1ccccc1", "bond_dissociation_enthalpy_kcal_per_mol": 92.8}
{"bond": "C-H", "radicals_formed": "NCc1cocc1[CH]c1ccccc1 + hydrogen atom, [H]", "bond_dissociation_enthalpy_kcal_per_mol": 85.6}
{"bond": "C-H", "radicals_formed": "N[CH]c1cocc1Cc1ccccc1 + hydrogen atom, [H]", "bond_dissociation_enthalpy_kcal_per_mol": 83.2}
{"bond": "C-N", "radicals_formed": "amino radical, [NH2] + [CH2]c1cocc1Cc1ccccc1", "bond_dissociation_enthalpy_kcal_per_mol": 75.0}

**NCc1cocc1N**

{"bond": "C-H", "radicals_formed": "NCc1co[c]c1N + hydrogen atom, [H]", "bond_dissociation_enthalpy_kcal_per_mol": 120.3}
{"bond": "C-H", "radicals_formed": "NCc1[c]occ1N + hydrogen atom, [H]", "bond_dissociation_enthalpy_kcal_per_mol": 119.1}
{"bond": "C-N", "radicals_formed": "NCc1[c]coc1 + amino radical, [NH2]", "bond_dissociation_enthalpy_kcal_per_mol": 109.6}
{"bond": "C-C", "radicals_formed": "[CH2]N + Nc1[c]coc1", "bond_dissociation_enthalpy_kcal_per_mol": 105.4}
{"bond": "N-H", "radicals_formed": "[NH]Cc1cocc1N + hydrogen atom, [H]", "bond_dissociation_enthalpy_kcal_per_mol": 101.2}
{"bond": "N-H", "radicals_formed": "[NH]c1cocc1CN + hydrogen atom, [H]", "bond_dissociation_enthalpy_kcal_per_mol": 88.1}
{"bond": "C-H", "radicals_formed": "N[CH]c1cocc1N + hydrogen atom, [H]", "bond_dissociation_enthalpy_kcal_per_mol": 84.9}
{"bond": "C-N", "radicals_formed": "amino radical, [NH2] + [CH2]c1cocc1N", "bond_dissociation_enthalpy_kcal_per_mol": 76.2}

**NCc1cocc1O**

{"bond": "C-H", "radicals_formed": "NCc1co[c]c1O + hydrogen atom, [H]", "bond_dissociation_enthalpy_kcal_per_mol": 121.1}
{"bond": "C-H", "radicals_formed": "NCc1[c]occ1O + hydrogen atom, [H]", "bond_dissociation_enthalpy_kcal_per_mol": 118.8}
{"bond": "C-O", "radicals_formed": "NCc1[c]coc1 + hydroxyl radical, [OH]", "bond_dissociation_enthalpy_kcal_per_mol": 117.7}
{"bond": "C-C", "radicals_formed": "[CH2]N + Oc1[c]coc1", "bond_dissociation_enthalpy_kcal_per_mol": 107.7}
{"bond": "N-H", "radicals_formed": "[NH]Cc1cocc1O + hydrogen atom, [H]", "bond_dissociation_enthalpy_kcal_per_mol": 101.6}
{"bond": "C-H", "radicals_formed": "N[CH]c1cocc1O + hydrogen atom, [H]", "bond_dissociation_enthalpy_kcal_per_mol": 87.2}
{"bond": "O-H", "radicals_formed": "NCc1cocc1[O] + hydrogen atom, [H]", "bond_dissociation_enthalpy_kcal_per_mol": 83.9}
{"bond": "C-N", "radicals_formed": "amino radical, [NH2] + [CH2]c1cocc1O", "bond_dissociation_enthalpy_kcal_per_mol": 78.6}

**NCc1cocc1[N+](=O)[O-]**

{"bond": "C-H", "radicals_formed": "NCc1co[c]c1[N+](=O)[O-] + hydrogen atom, [H]", "bond_dissociation_enthalpy_kcal_per_mol": 121.9}
{"bond": "C-H", "radicals_formed": "NCc1[c]occ1[N+](=O)[O-] + hydrogen atom, [H]", "bond_dissociation_enthalpy_kcal_per_mol": 121.0}
{"bond": "C-C", "radicals_formed": "[CH2]N + O=[N+]([O-])c1[c]coc1", "bond_dissociation_enthalpy_kcal_per_mol": 106.3}
{"bond": "N-H", "radicals_formed": "[NH]Cc1cocc1[N+](=O)[O-] + hydrogen atom, [H]", "bond_dissociation_enthalpy_kcal_per_mol": 99.9}
{"bond": "C-H", "radicals_formed": "N[CH]c1cocc1[N+](=O)[O-] + hydrogen atom, [H]", "bond_dissociation_enthalpy_kcal_per_mol": 82.4}
{"bond": "C-N", "radicals_formed": "NCc1[c]coc1 + O=[N+][O-]", "bond_dissociation_enthalpy_kcal_per_mol": 78.5}
{"bond": "C-N", "radicals_formed": "amino radical, [NH2] + [CH2]c1cocc1[N+](=O)[O-]", "bond_dissociation_enthalpy_kcal_per_mol": 75.7}